**Computed electron affinities of radicals (isolated molecules, 298.15 K, ±0.03 eV)**

radical: anion; electron affinity (eV)
[CH2]C(=O)c1c[nH]c(CC)n1: [CH2-]C(=O)c1c[nH]c(CC)n1; 1.681
CCC1=NC(C(C)=O)=C[N]1: CCc1nc(C(C)=O)c[n-]1; 3.087
[C]#Cc1cccc(NC(=O)CCO)c1: [C-]#Cc1cccc(NC(=O)CCO)c1; 3.419
C#Cc1cccc([N]C(=O)CCO)c1: C#Cc1cccc([N-]C(=O)CCO)c1; 3.187
C#Cc1cccc(NC(=O)[CH]CO)c1: C#Cc1cccc(NC(=O)[CH-]CO)c1; 2.263
[O]C(=O)c1cccc([N+](=O)[O-])c1S(=O)(=O)N(C=O)C1CCCOC1: O=CN(C1CCCOC1)S(=O)(=O)c1c(C(=O)[O-])cccc1[N+](=O)[O-]; 4.661